## Proton affinities (computed, isolated molecules, 298.15 K, ±2 kJ/mol)

### CNC1(C#N)CCSC1

| ion formed | atom | proton affinity (kJ/mol) |
| --- | --- | --- |
| C[NH2+]C1(C#N)CCSC1 | N | 895.7 |
| CNC1(C#N)CC[SH+]C1 | S | 834.1 |
| CNC1(C#[NH+])CCSC1 | N | 812.2 |

### CC(=O)OCCCBr

| ion formed | atom | proton affinity (kJ/mol) |
| --- | --- | --- |
| CC(=[OH+])OCCCBr | O | 830.7 |
| CC(=O)[OH+]CCCBr | O | 771.3 |